## Computed tautomers (gas phase, 298.15 K, ±0.02 eV)

tautomer A: tautomer B; ΔH (A to B) (eV); ΔG (A to B) (eV); B at equilibrium (%)
- CC(=O)CNc1cccc(C)c1: C=C(O)CNc1cccc(C)c1; 0.500; 0.548; <1
- CC(=O)CNc1cccc(C)c1: CC(O)=CNc1cccc(C)c1; 0.304; 0.333; <1
- CC(=O)CNc1cccc(C)c1: Cc1cccc(N=CC(C)O)c1; 0.339; 0.370; <1
- Cc1ccc(C=CC(=O)CCCl)cc1: Cc1ccc(C=CC(O)=CCCl)cc1; 0.365; 0.385; <1
- CONC(=O)Nc1ccc(N)cc1: CON=C(O)Nc1ccc(N)cc1; 0.412; 0.392; <1
- CONC(=O)Nc1ccc(N)cc1: CONC(O)=Nc1ccc(N)cc1; 0.727; 0.718; <1